Proton affinities of N#Cc1ncc[nH]1, computed (gas phase, 298.15 K, ±0.019 eV):

| ion formed | atom | proton affinity (eV) |
| --- | --- | --- |
| N#Cc1[nH]cc[nH+]1 | N | 9.115 |
| [NH+]#Cc1ncc[nH]1 | N | 8.142 |